## Calculated bonds broken and formed (gas phase, 298.15 K, bond dissociation enthalpies in kcal/mol, from a machine-learned potential, ±0.6 kcal/mol)

COC1CCN(C#N)C(=O)C1 + hydrogen ([H][H]) -> methanol (CO) + N#CN1CCCCC1=O; broken O-C in COC1CCN(C#N)C(=O)C1 85.6, H-H in hydrogen ([H][H]) 104.1; formed O-H in methanol (CO) 104.7, C-H in N#CN1CCCCC1=O 98.9; ΔH 189.7 - 203.6 = -13.9 kcal/mol

O=C(CO)Cc1ccc(Cl)cc1 + bromine (BrBr) -> OCBr + O=C(Br)Cc1ccc(Cl)cc1; broken C-C in O=C(CO)Cc1ccc(Cl)cc1 82.5, Br-Br in bromine (BrBr) 46.0; formed C-Br in OCBr 68.7, C-Br in O=C(Br)Cc1ccc(Cl)cc1 69.4; ΔH 128.5 - 138.1 = -9.6 kcal/mol